Electron affinities of radicals, computed (gas phase, 298.15 K, ±2 kJ/mol):

| radical | anion | electron affinity (kJ/mol) |
| --- | --- | --- |
| CSC1CN([O])CCO1 | CSC1CN([O-])CCO1 | 86.3 |
| C[C](O)C(N)=O | C[C-](O)C(N)=O | 90.7 |
| CC[CH]C(=O)O | CC[CH-]C(=O)O | 159.8 |
| CS(=O)(=O)CNC(=O)[C](N)c1ccccc1 | CS(=O)(=O)CNC(=O)[C-](N)c1ccccc1 | 189.5 |
| CS(=O)(=O)[CH]NC(=O)C(N)c1ccccc1 | CS(=O)(=O)[CH-]NC(=O)C(N)c1ccccc1 | 193.1 |
| CC(=O)O[N]c1cocn1 | CC(=O)O[N-]c1cocn1 | 194.9 |
| O=C[CH]CC(=O)Oc1ccccc1 | O=C[CH-]CC(=O)Oc1ccccc1 | 217.8 |
| CN(C)c1cc(CC[O])cc2ncccc12 | CN(C)c1cc(CC[O-])cc2ncccc12 | 221.6 |
| [CH2]C(=O)ONc1cocn1 | [CH2-]C(=O)ONc1cocn1 | 227.2 |
| O=CC[CH]C(=O)Oc1ccccc1 | O=CC[CH-]C(=O)Oc1ccccc1 | 237.6 |
| CC([O])C(N)=O | CC([O-])C(N)=O | 248.5 |
| [CH2]S(=O)(=O)CNC(=O)C(N)c1ccccc1 | [CH2-]S(=O)(=O)CNC(=O)C(N)c1ccccc1 | 250.0 |
| [CH2]C(=O)ONC(=S)NCCl | [CH2-]C(=O)ONC(=S)NCCl | 285.7 |
| CC(O)C([NH])=O | CC(O)C([NH-])=O | 316.9 |
| CCCC([O])=O | CCCC(=O)[O-] | 322.6 |
| O=C(O)[CH]C(=O)c1ccco1 | O=C(O)[CH-]C(=O)c1ccco1 | 325.3 |
| CC(=O)O[N]C(=S)NCCl | CC(=O)O[N-]C(=S)NCCl | 326.6 |
| CC(=O)ONC(=S)[N]CCl | CC(=O)ONC(=S)[N-]CCl | 350.1 |
| N#CC([O])(O)Cc1ccccc1 | N#CC([O-])(O)Cc1ccccc1 | 351.4 |
| [O]C(=O)CC(=O)c1ccco1 | O=C([O-])CC(=O)c1ccco1 | 371.1 |
| CS(=O)(=O)C[N]C(=O)C(N)c1ccccc1 | CS(=O)(=O)C[N-]C(=O)C(N)c1ccccc1 | 376.9 |